Distorted molecules: calculated positions (nm), relaxed positions (nm), forces (kJ/mol/nm, ±9) and work on the way back, half of force times distance (kJ/mol); atoms in the order of the SMILES, hydrogens last

**C[S@@](=O)/N=C\C=C\CCl**

atom x y z x0 y0 z0 Fx Fy Fz work
C1 -0.3480 0.0673 -0.0142 -0.3480 0.0673 -0.0142 -59 -60 31 0.0
S2 -0.2277 -0.0255 0.0809 -0.2277 -0.0255 0.0809 -1458 -375 276 0.0
O3 -0.1833 -0.1349 -0.0074 -0.1833 -0.1349 -0.0074 219 103 -66 0.0
N4 -0.1214 0.1046 0.0912 -0.1214 0.1046 0.0912 -4876 -771 720 0.0
C5 -0.0075 0.0784 0.0609 0.0037 0.0966 0.0646 7167 6987 727 105.1
C6 0.0828 -0.0155 0.0148 0.0828 -0.0155 0.0148 118 -3257 -1018 0.0
C7 0.2141 0.0017 -0.0061 0.2141 0.0017 -0.0061 -209 389 162 0.0
C8 0.3027 -0.1059 -0.0575 0.3027 -0.1059 -0.0575 -52 -74 31 0.0
Cl9 0.4339 -0.1389 0.0603 0.4339 -0.1389 0.0603 -41 25 -21 0.0
H10 -0.3785 0.1550 0.0422 -0.3785 0.1550 0.0422 10 -9 -4 0.0
H11 -0.4319 0.0004 -0.0308 -0.4319 0.0004 -0.0308 -25 16 -24 0.0
H12 -0.3017 0.0951 -0.1087 -0.3017 0.0951 -0.1087 8 4 -7 0.0
H13 0.0602 0.1880 0.0829 0.0602 0.1880 0.0829 -1235 -2558 -600 0.0
H14 0.0339 -0.1099 -0.0043 0.0339 -0.1099 -0.0043 484 -500 -234 0.0
H15 0.2606 0.0975 0.0142 0.2606 0.0975 0.0142 -44 59 28 0.0
H16 0.3520 -0.0766 -0.1497 0.3520 -0.0766 -0.1497 -8 24 -2 0.0
H17 0.2486 -0.1988 -0.0726 0.2486 -0.1988 -0.0726 0 -2 0 0.0

Sum of the work: 105.1 kJ/mol. Energy above the relaxed shape: 119.9 kJ/mol

**C[S@@](=O)[C@H](O)Cc1ccc(C(F)(F)F)cc1**

atom x y z x0 y0 z0 Fx Fy Fz work
C1 -0.2376 -0.0083 -0.2967 -0.2346 -0.0088 -0.2999 2466 238 -1735 6.4
S2 -0.1449 0.1010 -0.1846 -0.1476 0.0989 -0.1862 -974 -321 -235 1.8
O3 -0.2134 0.2338 -0.1937 -0.2162 0.2317 -0.1928 156 2 91 -0.2
C4 -0.2219 0.0313 -0.0308 -0.2217 0.0293 -0.0316 -599 -86 -77 0.1
O5 -0.3582 0.0695 -0.0311 -0.3550 0.0692 -0.0310 805 -564 -36 1.4
C6 -0.1493 0.0867 0.0895 -0.1446 0.0836 0.0884 1195 -104 471 2.7
C7 -0.0050 0.0342 0.0949 -0.0040 0.0312 0.0960 -201 -1143 564 1.9
C8 0.1042 0.1088 0.0515 0.1040 0.1089 0.0545 -1682 -507 519 0.9
C9 0.2297 0.0612 0.0573 0.2333 0.0589 0.0585 2785 -1966 601 7.6
C10 0.2569 -0.0698 0.1055 0.2557 -0.0705 0.1040 -1290 286 -325 0.9
C11 0.3964 -0.1253 0.1140 0.3957 -0.1234 0.1134 392 1029 -611 1.0
F12 0.4538 -0.0996 0.2331 0.4503 -0.0974 0.2332 -169 -302 -390 -0.1
F13 0.4767 -0.0644 0.0198 0.4761 -0.0687 0.0216 -613 -862 834 2.8
F14 0.3994 -0.2577 0.0940 0.4004 -0.2559 0.0968 189 504 70 0.6
C15 0.1469 -0.1505 0.1441 0.1493 -0.1496 0.1458 1956 812 1 2.7
C16 0.0212 -0.0981 0.1437 0.0202 -0.0985 0.1416 -753 1807 -1023 1.1
H17 -0.1912 -0.1076 -0.2952 -0.1919 -0.1087 -0.2931 -112 137 201 0.2
H18 -0.2184 0.0319 -0.4010 -0.2190 0.0317 -0.3996 -387 -292 1222 1.0
H19 -0.3395 -0.0127 -0.2741 -0.3403 -0.0087 -0.2744 -1428 140 449 0.8
H20 -0.2137 -0.0781 -0.0363 -0.2163 -0.0795 -0.0370 -94 257 33 -0.1
H21 -0.3567 0.1571 -0.0716 -0.3550 0.1590 -0.0689 -151 483 -160 0.1
H22 -0.1471 0.1970 0.0849 -0.1450 0.1926 0.0829 -194 -409 63 0.6
H23 -0.2021 0.0536 0.1804 -0.2013 0.0552 0.1772 69 270 -359 0.8
H24 0.0912 0.2054 0.0156 0.0864 0.2094 0.0184 -415 1541 -578 3.3
H25 0.3142 0.1215 0.0270 0.3165 0.1198 0.0260 -97 58 -70 -0.1
H26 0.1682 -0.2482 0.1811 0.1672 -0.2500 0.1814 -127 -545 103 0.6
H27 -0.0604 -0.1587 0.1729 -0.0625 -0.1599 0.1749 -725 -460 375 1.4

Sum of the work: 40.4 kJ/mol. Energy above the relaxed shape: 40.9 kJ/mol